# Geometry and vibrations of C=C/C=C(/C(C)=O)C(C)C, C9H14O (computed, gas phase, Å, at the energy minimum)

Harmonic vibrations (cm^-1): 28, 80, 114, 156, 170, 185, 217, 220, 233, 253, 299, 363, 414, 443, 474, 490, 647, 668, 682, 717, 896, 917, 932, 941, 946, 969, 978, 1014, 1031, 1046, 1142, 1159, 1196, 1208, 1292, 1322, 1346, 1371, 1388, 1396, 1407, 1417, 1460, 1482, 1492, 1492, 1507, 1509, 1527, 1626, 1679, 1720, 3038, 3039, 3050, 3070, 3106, 3108, 3123, 3144, 3147, 3148, 3164, 3170, 3193, 3246
Zero-point energy: 547 kJ/mol
Entropy at 298.15 K (vibrations below 60 cm^-1 counted as 60): 442.2 J/(mol K)
Rotational constants (GHz): 1.568, 0.985, 0.699

24
C=C/C=C(/C(C)=O)C(C)C
H 0.47 0.20 2.52
H 1.09 1.18 0.95
C 2.16 0.78 -0.83
C -0.21 -0.60 2.26
H 2.86 1.59 -0.64
C -0.55 -0.81 0.87
H 2.00 0.71 -1.91
H -0.45 -1.21 4.27
C -1.56 -1.67 -1.70
H -1.24 -1.63 0.70
C -0.71 -1.37 3.24
C 0.85 1.06 -0.10
H 2.62 -0.15 -0.49
C 0.21 2.37 -0.57
C -0.60 -0.50 -1.55
H -1.78 -1.78 -2.76
H -1.39 -2.18 3.02
H 0.90 3.19 -0.40
H -0.71 2.57 -0.03
H -1.11 -2.59 -1.33
C -0.11 -0.11 -0.20
H -2.48 -1.50 -1.15
O -0.24 0.10 -2.55
H -0.01 2.33 -1.64